# Calculated vibrations (isolated molecules, harmonic)

## COC(Cc1ccc(C#N)cc1)(OC)C(=O)O, C12H13NO4

Harmonic vibrations (cm^-1): 24, 40, 49, 71, 89, 119, 121, 144, 165, 171, 192, 196, 259, 271, 306, 355, 386, 411, 418, 429, 465, 496, 548, 551, 605, 656, 670, 704, 715, 753, 765, 780, 844, 858, 863, 884, 977, 995, 1029, 1043, 1054, 1094, 1112, 1132, 1182, 1186, 1198, 1201, 1220, 1223, 1232, 1237, 1257, 1268, 1321, 1348, 1378, 1411, 1446, 1474, 1479, 1484, 1504, 1509, 1516, 1524, 1548, 1610, 1660, 1850, 2280, 3034, 3058, 3061, 3107, 3116, 3143, 3152, 3160, 3180, 3202, 3209, 3219, 3677
Zero-point energy: 6.427 eV
Entropy at 298.15 K (vibrations below 60 cm^-1 counted as 60): 547.7 J/(mol K)
Rotational constants (GHz): 1.200, 0.231, 0.229

## COC(=O)c1ccc(N)c(S(=O)(=O)c2ncc[nH]2)c1, C11H11N3O4S

Harmonic vibrations (cm^-1): 26, 41, 60, 88, 92, 99, 131, 154, 169, 174, 214, 254, 274, 301, 331, 338, 344, 351, 405, 426, 454, 467, 478, 524, 547, 575, 609, 634, 650, 663, 713, 737, 747, 770, 782, 823, 849, 882, 902, 930, 960, 978, 1001, 1011, 1072, 1098, 1106, 1125, 1156, 1175, 1178, 1185, 1186, 1225, 1267, 1286, 1332, 1347, 1373, 1386, 1393, 1453, 1456, 1479, 1487, 1496, 1509, 1546, 1551, 1605, 1657, 1706, 1773, 3065, 3147, 3179, 3179, 3210, 3228, 3267, 3291, 3530, 3647, 3683
Zero-point energy: 6.075 eV
Entropy at 298.15 K (vibrations below 60 cm^-1 counted as 60): 557.3 J/(mol K)
Rotational constants (GHz): 0.622, 0.212, 0.190

## C[C@H]([C@H]1C[C@@H](C(=O)Oc2ccccc2)CO1)C(F)(F)F, C14H15F3O3

Harmonic vibrations (cm^-1): 13, 17, 25, 41, 51, 69, 98, 120, 171, 188, 210, 242, 252, 274, 285, 305, 312, 400, 414, 417, 423, 489, 509, 526, 568, 598, 622, 655, 672, 690, 701, 741, 757, 789, 814, 840, 843, 863, 877, 928, 944, 981, 983, 995, 998, 1003, 1021, 1032, 1043, 1045, 1075, 1095, 1121, 1131, 1165, 1172, 1184, 1185, 1219, 1223, 1238, 1259, 1266, 1294, 1295, 1310, 1323, 1345, 1348, 1365, 1368, 1387, 1406, 1422, 1432, 1491, 1495, 1509, 1518, 1520, 1530, 1644, 1648, 1811, 3005, 3014, 3063, 3073, 3096, 3120, 3125, 3140, 3151, 3156, 3188, 3196, 3206, 3213, 3219
Zero-point energy: 7.477 eV
Entropy at 298.15 K (vibrations below 60 cm^-1 counted as 60): 577.6 J/(mol K)
Rotational constants (GHz): 0.637, 0.172, 0.156

## C[C@H]([C@@H]1C[C@@H](C(=O)Oc2ccccc2)CO1)C(F)(F)F, C14H15F3O3

Harmonic vibrations (cm^-1): 13, 15, 26, 42, 52, 72, 104, 112, 151, 178, 205, 236, 251, 256, 285, 304, 337, 372, 415, 418, 436, 478, 504, 545, 574, 580, 619, 624, 673, 689, 699, 723, 756, 771, 826, 835, 840, 878, 888, 930, 950, 981, 985, 994, 1003, 1020, 1033, 1044, 1045, 1082, 1095, 1096, 1120, 1133, 1163, 1172, 1173, 1184, 1190, 1217, 1234, 1235, 1256, 1285, 1293, 1313, 1323, 1330, 1348, 1363, 1375, 1392, 1408, 1420, 1434, 1485, 1491, 1513, 1515, 1522, 1530, 1644, 1649, 1816, 2994, 3008, 3059, 3070, 3080, 3107, 3136, 3139, 3152, 3162, 3188, 3197, 3206, 3213, 3220
Zero-point energy: 7.470 eV
Entropy at 298.15 K (vibrations below 60 cm^-1 counted as 60): 580.3 J/(mol K)
Rotational constants (GHz): 0.924, 0.129, 0.121

## CC(=O)O[C@H]1CCC[C@H](N(C)C)C1, C10H19NO2

Harmonic vibrations (cm^-1): 43, 65, 70, 78, 97, 130, 188, 229, 254, 262, 287, 348, 357, 376, 399, 428, 473, 499, 520, 537, 612, 643, 692, 798, 824, 866, 895, 909, 938, 946, 988, 1025, 1037, 1054, 1072, 1072, 1077, 1080, 1117, 1124, 1146, 1159, 1193, 1228, 1252, 1265, 1290, 1296, 1309, 1330, 1345, 1364, 1373, 1380, 1395, 1404, 1413, 1420, 1443, 1476, 1481, 1487, 1488, 1492, 1497, 1502, 1509, 1518, 1519, 1540, 1786, 2902, 2930, 2937, 3030, 3037, 3046, 3048, 3066, 3083, 3087, 3091, 3093, 3101, 3105, 3124, 3135, 3141, 3141, 3180
Zero-point energy: 7.810 eV
Entropy at 298.15 K (vibrations below 60 cm^-1 counted as 60): 487.8 J/(mol K)
Rotational constants (GHz): 1.339, 0.523, 0.415